**Calculated conformers (isolated molecules, atoms numbered as in the SMILES, hydrogens last, ±0.4 kJ/mol)**

N#C[C@@H]1CCN[C@@H](S(=O)(=O)N[C@H]2CCC[C@@H]3CCNC[C@H]3C2)N1

conformer: shape | ΔE (kJ/mol)
- 1: N6-C7-S8-O9 -167°; C7-S8-N11-C12 -104°; S8-N11-C12-C13 99°; C2 on C3 axial; S8 on C7 equatorial; C15 on C16 equatorial; C22 on C21 equatorial | 0.00
- 2: N6-C7-S8-O9 55°; C7-S8-N11-C12 112°; S8-N11-C12-C13 82°; C2 on C3 axial; S8 on C7 equatorial; C15 on C16 equatorial; C22 on C21 equatorial | 7.97
- 3: N6-C7-S8-O9 45°; C7-S8-N11-C12 -90°; S8-N11-C12-C13 150° | 9.87
- 4: N6-C7-S8-O9 68°; C7-S8-N11-C12 -74°; S8-N11-C12-C13 137° | 17.06

COC(=O)C[C@@H](CC=O)SC

- 1: C1-O2-C3-O4 -2°; O2-C3-C5-C6 -113°; C3-C5-C6-C7 -67°; C5-C6-C7-C8 -68°; C6-C7-C8-O9 -5° | 0.00
- 2: C1-O2-C3-O4 0°; O2-C3-C5-C6 148°; C3-C5-C6-C7 173°; C5-C6-C7-C8 -167°; C6-C7-C8-O9 13° | 2.83
- 3: C1-O2-C3-O4 -3°; O2-C3-C5-C6 -61°; C3-C5-C6-C7 -174°; C5-C6-C7-C8 -68°; C6-C7-C8-O9 -4° | 3.95
- 4: C1-O2-C3-O4 1°; O2-C3-C5-C6 131°; C3-C5-C6-C7 173°; C5-C6-C7-C8 175°; C6-C7-C8-O9 -131° | 5.20
- 5: C1-O2-C3-O4 1°; O2-C3-C5-C6 122°; C3-C5-C6-C7 179°; C5-C6-C7-C8 -68°; C6-C7-C8-O9 -3° | 6.70

O=C(Oc1ccccc1)c1cccc2[nH]cnc12

- 1: O1-C2-O3-C4 3°; C2-O3-C4-C5 -60°; O1-C2-C10-C11 18° | 0.00
- 2: O1-C2-O3-C4 1°; C2-O3-C4-C5 -60°; O1-C2-C10-C11 -157° | 5.18
- 3: O1-C2-O3-C4 2°; C2-O3-C4-C5 70°; O1-C2-C10-C11 -158° | 5.32
- 4: O1-C2-O3-C4 -155°; C2-O3-C4-C5 49°; O1-C2-C10-C11 46° | 14.51

CC(=O)OCC(=O)[Si](C)(C)C

- 1: C1-C2-O4-C5 -173°; C2-O4-C5-C6 71°; O4-C5-C6-O7 8°; C5-C6-Si8-C9 93° | 0.00
- 2: C1-C2-O4-C5 174°; C2-O4-C5-C6 67°; O4-C5-C6-O7 -171°; C5-C6-Si8-C9 4° | 1.10
- 3: C1-C2-O4-C5 176°; C2-O4-C5-C6 79°; O4-C5-C6-O7 -164°; C5-C6-Si8-C9 169° | 2.16
- 4: C1-C2-O4-C5 180°; C2-O4-C5-C6 157°; O4-C5-C6-O7 157°; C5-C6-Si8-C9 74° | 3.08
- 5: C1-C2-O4-C5 -180°; C2-O4-C5-C6 -176°; O4-C5-C6-O7 -2°; C5-C6-Si8-C9 156° | 10.33

CC(C)C(=O)C(=O)S(C)(=O)=O

- 1: C1-C2-C4-O5 16°; C2-C4-C6-O7 16°; C4-C6-S8-C9 174° | 0.00
- 2: C1-C2-C4-O5 -8°; C2-C4-C6-O7 134°; C4-C6-S8-C9 -163° | 0.31
- 3: C1-C2-C4-O5 6°; C2-C4-C6-O7 48°; C4-C6-S8-C9 -70° | 0.46
- 4: C1-C2-C4-O5 -93°; C2-C4-C6-O7 -38°; C4-C6-S8-C9 67° | 5.41
- 5: C1-C2-C4-O5 138°; C2-C4-C6-O7 -55°; C4-C6-S8-C9 72° | 5.61

CS[C@@H]1C[C@@H](C(C)C)C(=O)O1

- 1: C1-S2-C3-C4 175°; C4-C5-C6-C7 59° | 0.00
- 2: C1-S2-C3-C4 174°; C4-C5-C6-C7 -166° | 3.11
- 3: C1-S2-C3-C4 -175°; C4-C5-C6-C7 62° | 6.90
- 4: C1-S2-C3-C4 -176°; C4-C5-C6-C7 -69° | 8.68